Conformers (computed, isolated molecules, atoms numbered as in the SMILES, hydrogens last, from a machine-learned potential, ±0.4 kJ/mol):

CC(=O)O[C@@H](NO)N1CC[C@H](N)[C@@H]2C[C@@H](S(C)(=O)=O)OC[C@@H]21

| conformer | shape | relative energy (kJ/mol) |
| --- | --- | --- |
| 1 | C1-C2-O4-C5 174°; C2-O4-C5-N6 79°; O4-C5-N6-O7 -163°; C5-N6-O7-H28 -111°; O4-C5-N8-C9 75°; C5 on N8 equatorial; N12 on C11 axial; C14 on C13 equatorial; C21 on C22 axial; C11 on C13 axial; S16 on C15 equatorial; N8 on C22 equatorial | 0.0 |
| 2 | C1-C2-O4-C5 -176°; C2-O4-C5-N6 127°; O4-C5-N6-O7 -63°; C5-N6-O7-H28 -121°; O4-C5-N8-C9 64°; C5 on N8 equatorial; N12 on C11 axial; C14 on C13 equatorial; C21 on C22 axial; C11 on C13 axial; S16 on C15 equatorial; N8 on C22 equatorial | 4.3 |
| 3 | C1-C2-O4-C5 -175°; C2-O4-C5-N6 100°; O4-C5-N6-O7 175°; C5-N6-O7-H28 120°; O4-C5-N8-C9 -60°; C5 on N8 equatorial; N12 on C11 equatorial; C14 on C13 axial; C21 on C22 equatorial; C11 on C13 equatorial; S16 on C15 axial; N8 on C22 axial | 8.8 |
| 4 | C1-C2-O4-C5 -171°; C2-O4-C5-N6 116°; O4-C5-N6-O7 -60°; C5-N6-O7-H28 -118°; O4-C5-N8-C9 -65° | 14.8 |
| 5 | C1-C2-O4-C5 -178°; C2-O4-C5-N6 67°; O4-C5-N6-O7 39°; C5-N6-O7-H28 132°; O4-C5-N8-C9 -71°; hydrogen bond N6-H···O3 2.28 Å | 20.5 |

CC(=O)O[C@@H](c1ccccc1)c1c(Cl)ccc(/C=N\O)c1P(C)C

| conformer | shape | relative energy (kJ/mol) |
| --- | --- | --- |
| 1 | C1-C2-O4-C5 177°; C2-O4-C5-C6 159°; O4-C5-C6-C7 161°; O4-C5-C12-C13 -57°; C16-C17-C18-N19 -53° | 0.0 |
| 2 | C1-C2-O4-C5 178°; C2-O4-C5-C6 160°; O4-C5-C6-C7 166°; O4-C5-C12-C13 -56°; C16-C17-C18-N19 73° | 2.4 |
| 3 | C1-C2-O4-C5 176°; C2-O4-C5-C6 104°; O4-C5-C6-C7 147°; O4-C5-C12-C13 -56°; C16-C17-C18-N19 55° | 6.1 |
| 4 | C1-C2-O4-C5 177°; C2-O4-C5-C6 89°; O4-C5-C6-C7 -8°; O4-C5-C12-C13 112°; C16-C17-C18-N19 -51° | 9.2 |

CC(=O)O[C@@H]1[C@@H](C)C[C@@H]2CO[C@@H]3CCO[C@@]213

| conformer | shape | relative energy (kJ/mol) |
| --- | --- | --- |
| 1 | C1-C2-O4-C5 179°; C2-O4-C5-C6 -168° | 0.0 |
| 2 | C1-C2-O4-C5 -179°; C2-O4-C5-C6 -98° | 8.3 |
| 3 | C1-C2-O4-C5 179°; C2-O4-C5-C6 -100° | 9.1 |
| 4 | C1-C2-O4-C5 170°; C2-O4-C5-C6 44° | 32.0 |